## Computed proton affinities (isolated molecules, 298.15 K, ±0.4 kcal/mol)

### C#CCN1CC1c1ccc(OC)cc1

ion formed                 atom  proton affinity (kcal/mol)
C#CC[NH+]1CC1c1ccc(OC)cc1  N     227.4
C#CCN1CC1c1ccc([OH+]C)cc1  O     190.4

### C1CC(N2CC2)C1

ion formed         atom  proton affinity (kcal/mol)
C1CC([NH+]2CC2)C1  N     227.0

### C1CC1N1CC1

ion formed      atom  proton affinity (kcal/mol)
C1CC1[NH+]1CC1  N     223.2

### C1OC1N1CC1

ion formed      atom  proton affinity (kcal/mol)
C1OC1[NH+]1CC1  N     218.7

### C=C(C)C1CN1C=O

ion formed          atom  proton affinity (kcal/mol)
C=C(C)C1CN1C=[OH+]  O     206.8

### C=C(C)C1CN1CC

ion formed         atom  proton affinity (kcal/mol)
C=C(C)C1C[NH+]1CC  N     228.6